# Calculated bond lengths and angles (isolated molecules, atoms numbered as in the SMILES, hydrogens last)

## O=C(O)CN1CCN=N1

| bond | length (Å) |
| --- | --- |
| O1=C2 | 1.200 |
| C2-O3 | 1.347 |
| C2-C4 | 1.516 |
| C4-N5 | 1.435 |
| N5-C6 | 1.463 |
| C6-C7 | 1.522 |
| C7-N8 | 1.484 |
| N8=N9 | 1.241 |
| N9-N5 | 1.389 |

| angle | value (degrees) |
| --- | --- |
| O1-C2-O3 | 123.5 |
| O1-C2-C4 | 125.9 |
| O3-C2-C4 | 110.6 |
| C2-C4-N5 | 114.5 |
| C4-N5-C6 | 121.1 |
| C4-N5-N9 | 113.2 |
| C6-N5-N9 | 108.5 |
| N5-C6-C7 | 99.3 |
| C6-C7-N8 | 104.0 |
| C7-N8-N9 | 109.8 |
| N8-N9-N5 | 112.5 |

## O=[N+]([O-])N1CCN=N1

| bond | length (Å) |
| --- | --- |
| O1=N2 | 1.218 |
| N2-O3 | 1.205 |
| N2-N4 | 1.413 |
| N4-C5 | 1.463 |
| C5-C6 | 1.520 |
| C6-N7 | 1.482 |
| N7=N8 | 1.234 |
| N8-N4 | 1.426 |

| angle | value (degrees) |
| --- | --- |
| O1-N2-O3 | 128.0 |
| O1-N2-N4 | 114.6 |
| O3-N2-N4 | 117.3 |
| N2-N4-C5 | 116.9 |
| N2-N4-N8 | 112.7 |
| C5-N4-N8 | 108.4 |
| N4-C5-C6 | 98.1 |
| C5-C6-N7 | 103.7 |
| C6-N7-N8 | 111.1 |
| N7-N8-N4 | 109.9 |

## c1csc([C@@H]2CN=NN2)c1

| bond | length (Å) |
| --- | --- |
| C1:C2 | 1.364 |
| C2:S3 | 1.713 |
| S3:C4 | 1.723 |
| C4-C5 | 1.497 |
| C5-C6 | 1.531 |
| C6-N7 | 1.481 |
| N7=N8 | 1.243 |
| N8-N9 | 1.390 |
| C4:C10 | 1.368 |
| C10:C1 | 1.422 |
| N9-C5 | 1.469 |

| angle | value (degrees) |
| --- | --- |
| C2-C1-C10 | 112.2 |
| C1-C2-S3 | 111.9 |
| C2-S3-C4 | 92.0 |
| S3-C4-C5 | 122.3 |
| S3-C4-C10 | 110.9 |
| C5-C4-C10 | 126.9 |
| C4-C5-C6 | 115.1 |
| C4-C5-N9 | 114.0 |
| C6-C5-N9 | 98.2 |
| C5-C6-N7 | 104.1 |
| C6-N7-N8 | 109.6 |
| N7-N8-N9 | 112.2 |
| N8-N9-C5 | 108.5 |
| C4-C10-C1 | 113.1 |

## Br[C@@H]1CN1

| bond | length (Å) |
| --- | --- |
| Br1-C2 | 1.916 |
| C2-C3 | 1.470 |
| C3-N4 | 1.480 |
| N4-C2 | 1.442 |

| angle | value (degrees) |
| --- | --- |
| Br1-C2-C3 | 118.1 |
| Br1-C2-N4 | 119.3 |
| C3-C2-N4 | 61.1 |
| C2-C3-N4 | 58.5 |
| C3-N4-C2 | 60.4 |

## C1CC([C@@H]2CN2)C1

| bond | length (Å) |
| --- | --- |
| C1-C2 | 1.544 |
| C2-C3 | 1.546 |
| C3-C4 | 1.491 |
| C4-C5 | 1.478 |
| C5-N6 | 1.474 |
| C3-C7 | 1.546 |
| C7-C1 | 1.545 |
| N6-C4 | 1.472 |

| angle | value (degrees) |
| --- | --- |
| C2-C1-C7 | 88.1 |
| C1-C2-C3 | 88.2 |
| C2-C3-C4 | 118.8 |
| C2-C3-C7 | 88.0 |
| C4-C3-C7 | 118.9 |
| C3-C4-C5 | 121.5 |
| C3-C4-N6 | 116.0 |
| C5-C4-N6 | 60.0 |
| C4-C5-N6 | 59.8 |
| C5-N6-C4 | 60.2 |
| C3-C7-C1 | 88.2 |

## C1CC1[C@@H]1CN1

| bond | length (Å) |
| --- | --- |
| C1-C2 | 1.504 |
| C2-C3 | 1.499 |
| C3-C4 | 1.490 |
| C4-C5 | 1.478 |
| C5-N6 | 1.474 |
| C3-C1 | 1.502 |
| N6-C4 | 1.469 |

| angle | value (degrees) |
| --- | --- |
| C2-C1-C3 | 59.8 |
| C1-C2-C3 | 60.0 |
| C2-C3-C4 | 119.7 |
| C2-C3-C1 | 60.1 |
| C4-C3-C1 | 119.3 |
| C3-C4-C5 | 121.7 |
| C3-C4-N6 | 116.1 |
| C5-C4-N6 | 60.0 |
| C4-C5-N6 | 59.7 |
| C5-N6-C4 | 60.3 |